## Calculated proton affinities (isolated molecules, 298.15 K, ±0.02 eV)

### CSCOC(=O)c1cccc(C(C)=O)c1

{"ion_formed": "CSCOC(=[OH+])c1cccc(C(C)=O)c1", "atom": "O", "proton_affinity_ev": 8.902}
{"ion_formed": "CSCOC(=O)c1cccc(C(C)=[OH+])c1", "atom": "O", "proton_affinity_ev": 8.817}
{"ion_formed": "C[SH+]COC(=O)c1cccc(C(C)=O)c1", "atom": "S", "proton_affinity_ev": 8.651}
{"ion_formed": "CSC[OH+]C(=O)c1cccc(C(C)=O)c1", "atom": "O", "proton_affinity_ev": 8.015}

### C=Cc1ccncc1C(C)=O

{"ion_formed": "C=Cc1cc[nH+]cc1C(C)=O", "atom": "N", "proton_affinity_ev": 9.643}
{"ion_formed": "C=Cc1ccncc1C(C)=[OH+]", "atom": "O", "proton_affinity_ev": 8.846}

### O=C(O)COC(=O)c1cccc(O)c1

{"ion_formed": "O=C(O)COC(=[OH+])c1cccc(O)c1", "atom": "O", "proton_affinity_ev": 8.892}
{"ion_formed": "O=C(O)C[OH+]C(=O)c1cccc(O)c1", "atom": "O", "proton_affinity_ev": 8.111}
{"ion_formed": "O=C(O)COC(=O)c1cccc([OH2+])c1", "atom": "O", "proton_affinity_ev": 7.659}

### OCCC1SCCS1

{"ion_formed": "OCCC1SCC[SH+]1", "atom": "S", "proton_affinity_ev": 8.988}
{"ion_formed": "[OH2+]CCC1SCCS1", "atom": "O", "proton_affinity_ev": 8.858}

### CSc1ccc2c(F)c[nH]c2c1

{"ion_formed": "C[SH+]c1ccc2c(F)c[nH]c2c1", "atom": "S", "proton_affinity_ev": 8.919}

### C#CC(Cc1ccc(OC)cc1)N=O

{"ion_formed": "C#CC(Cc1ccc([OH+]C)cc1)N=O", "atom": "O", "proton_affinity_ev": 8.132}